**Geometry (computed, isolated molecules, Å, at the energy minimum)**

52
C20H28N4
H 1.423 -0.903 0.456
H -1.541 -2.993 0.469
H -4.177 -0.697 3.604
C -0.167 -1.648 -3.726
C -0.997 -2.052 0.410
C 0.710 -1.041 -2.840
H 1.566 -0.494 -3.216
C 1.380 -0.403 -0.511
H -0.127 0.058 1.897
H 4.635 1.265 -1.779
H 2.394 -0.387 -0.916
H -2.284 -2.263 4.235
N 2.680 3.841 -0.854
N 1.679 1.663 0.770
H -2.302 -3.013 -1.712
C -0.583 1.121 0.070
H -3.125 -3.438 1.525
C 3.322 2.672 -0.807
C -0.629 -1.857 -1.037
H -0.985 -1.213 3.673
C 4.129 2.218 -1.851
C -2.641 -1.429 2.275
C -1.853 -0.928 1.029
H -4.282 -2.185 1.066
C -3.623 -2.531 1.864
H 1.276 2.575 0.956
C -3.482 -0.293 2.867
C 3.084 1.868 0.453
H 4.846 2.748 -3.815
H 1.018 1.567 -1.251
H -1.590 0.995 1.949
H -1.155 -2.844 3.014
C -1.012 0.326 1.316
C 0.487 -1.133 -1.468
C 4.246 3.026 -2.961
C 3.547 4.230 -2.943
H -2.616 -0.649 0.290
H -1.175 0.815 -0.794
H -4.246 -2.807 2.716
H 3.585 4.917 -3.776
N 2.791 4.626 -1.921
N -1.239 -2.342 -3.334
H -0.096 -2.181 1.013
H -2.874 0.456 3.372
C 0.896 1.036 -0.295
H 3.539 2.394 1.293
H -4.067 0.206 2.092
C -1.706 -1.968 3.357
C -1.437 -2.435 -2.019
H -0.007 -1.580 -4.794
H 3.588 0.905 0.368
H -0.805 2.180 0.221
SMILES: CC(C)(C)[C@H]1CC[C@@H](NCc2cccnn2)Cc2ccncc2C1

35
C10H22N2O
H -0.228 -3.254 -2.372
H 1.095 4.543 1.163
H -0.156 -1.545 -2.780
C -0.306 -3.134 0.267
H 1.966 -2.943 -1.187
C 0.108 -1.985 -0.655
H 1.136 -0.184 1.310
H -0.516 0.387 -2.008
C -0.504 -2.255 -2.031
H -1.002 2.988 1.297
C 1.631 -1.985 -0.785
H -0.167 -1.141 2.002
H 1.348 2.489 1.956
H -2.597 2.536 -0.425
C -0.776 1.839 -0.492
C -0.376 2.151 0.949
H -0.028 -4.090 -0.180
H 0.179 -3.074 1.240
H -0.453 2.669 -1.124
C 0.053 -0.321 1.319
C -0.436 -0.647 -0.095
H 1.978 -1.203 -1.460
O -2.193 1.680 -0.582
H -1.387 -3.138 0.423
C -0.144 0.554 -0.998
H 2.166 3.896 0.108
H -0.269 1.170 2.859
H -1.694 0.784 1.908
H -1.526 -0.759 -0.046
H 2.118 -1.843 0.180
N 1.036 2.522 0.992
H -1.593 -2.200 -1.990
N 1.219 3.832 0.450
H 0.933 0.719 -1.058
C -0.617 0.946 1.846
SMILES: CC(C)(C)[C@H]1CC[C@@H](NN)[C@H](O)C1

37
C11H21N5
H 2.278 -2.684 -0.338
H 0.409 -0.378 -3.472
H 1.121 0.296 -0.523
H 1.943 0.175 -2.791
H -0.784 -2.369 -2.470
H -1.648 -0.753 -1.227
C -1.555 0.343 1.325
H 3.043 -1.180 -0.866
N -2.000 1.203 2.415
H 1.185 4.319 2.882
C 2.400 -2.004 -1.180
H -2.302 -0.462 1.259
H 0.627 1.799 2.332
N -0.006 2.550 2.559
H 1.182 -1.564 1.097
H -0.333 -0.618 2.597
C -1.458 1.022 -0.034
N -0.919 4.490 3.035
N -1.936 3.556 2.864
C 1.329 -0.706 -2.989
H -0.462 -2.020 0.637
H -0.793 1.884 0.050
N -0.243 -0.185 1.685
H 2.917 -2.552 -1.968
H -2.998 1.352 2.415
H -2.444 1.395 -0.315
C -1.357 2.419 2.587
H 1.866 -1.336 -3.700
H -0.836 0.573 -2.040
H -0.049 -3.287 -1.151
C 1.057 -1.485 -1.701
H 0.665 -3.323 -2.758
C 0.238 -1.176 0.719
C 0.419 -0.538 -0.656
C 0.209 3.871 2.839
C 0.163 -2.682 -2.032
C -0.925 0.055 -1.086
SMILES: CC(C)(C)[C@H]1CC[C@H](Nc2nnc[nH]2)NC1

37
C11H21N5
H -0.886 -0.174 2.539
C -3.984 1.463 -2.833
N -3.597 -0.671 -2.866
C 1.138 0.030 0.555
C -0.015 0.946 0.134
N -1.421 -0.690 -1.863
H 2.071 0.520 0.238
H 0.859 -1.953 -2.283
H 2.338 1.718 2.309
H 2.622 -1.060 3.491
N -4.522 0.325 -3.163
H -4.439 2.429 -2.952
H 0.064 1.921 0.612
H 0.122 -1.813 0.080
H 1.924 -0.579 -2.051
N -0.090 1.186 -1.313
H -0.030 0.250 -3.148
H 1.872 -1.934 -0.008
C 0.979 -1.020 -1.727
C -2.553 -0.070 -2.360
C 2.459 -1.034 2.413
C -0.001 -0.791 2.692
C 1.027 -1.283 -0.224
H -2.039 1.914 -1.955
H 0.724 1.712 -1.609
H -1.433 -1.669 -2.109
C 1.479 1.209 2.752
H 0.611 1.861 2.662
C -0.135 -0.050 -2.098
H -0.195 -1.776 2.268
N -2.732 1.274 -2.315
H 0.132 -0.915 3.767
H 3.364 -0.644 1.944
H 1.680 1.078 3.815
H -0.965 0.505 0.436
H 2.316 -2.061 2.078
C 1.251 -0.152 2.089
SMILES: CC(C)(C)[C@H]1CC[C@@H](Nc2nnc[nH]2)NC1

46
C18H24N2O2
H 2.958 -3.701 4.350
H -0.314 -2.868 0.681
H -3.915 3.955 -5.104
H 2.083 -4.691 0.965
O -0.548 1.088 -0.393
N -0.808 3.417 -1.945
C -1.299 4.296 -2.892
C 0.643 -2.394 0.447
H 3.026 -5.019 2.411
H -0.407 -1.432 2.804
C -0.862 5.583 -3.220
H 3.487 -3.688 1.347
C -3.078 4.400 -4.585
H -1.409 -0.515 0.583
O -2.293 0.196 -1.519
H -0.152 -1.421 -1.316
H 1.980 -2.251 4.520
H 3.429 -2.223 3.509
C 2.575 -2.830 3.816
H -1.224 7.251 -4.502
C -1.536 6.255 -4.222
H 1.060 -0.698 3.424
H -0.023 6.025 -2.702
C -0.408 -0.131 0.377
C -2.393 3.727 -3.573
C -2.628 5.671 -4.894
C -1.577 2.365 -2.057
C 0.533 -4.051 3.093
C 1.758 -3.279 2.602
C 0.296 0.246 1.660
H 0.853 -4.915 3.677
H -0.070 -4.420 2.264
H 1.217 -3.110 -0.139
H -0.101 -3.438 3.733
C 2.636 -4.222 1.777
H 1.243 0.729 1.407
H -3.126 6.232 -5.672
N -2.545 2.485 -3.013
C -1.513 1.097 -1.297
C 0.387 -1.154 -0.407
C 0.553 -0.997 2.508
H -0.304 0.973 2.209
H -3.214 1.766 -3.228
H 1.337 -0.699 -0.699
H 2.322 -1.567 1.466
C 1.373 -2.044 1.748
SMILES: CC(C)(C)[C@@H]1CC[C@@H](OC(=O)c2nc3ccccc3[nH]2)CC1

35
C12H18N2O3
C 1.119 -0.670 -1.002
H -3.007 -0.309 -1.600
H -2.215 -2.535 -0.654
H -2.210 -0.663 2.628
C -2.486 -2.175 0.338
H -3.856 -0.525 2.013
C -0.913 -0.169 0.234
N 2.769 3.066 -0.389
H -3.190 1.088 -0.535
O 3.648 4.141 -0.285
H 1.611 -1.148 -1.844
H -3.519 -2.472 0.521
C 3.555 2.067 -0.689
H -1.862 -2.690 1.069
H 0.891 -2.490 0.063
C -2.823 -0.221 1.842
H -0.291 -1.495 1.892
N 4.888 2.385 -0.795
C -3.267 0.000 -0.588
O 3.776 -0.248 -1.136
C 0.145 -0.788 1.189
H 5.688 4.339 -0.509
H -0.927 0.911 0.398
C -0.363 -0.420 -1.186
O 1.724 0.637 -0.808
H -0.798 -1.322 -1.620
C -2.359 -0.656 0.452
C 4.864 3.648 -0.540
H -2.769 0.864 1.943
H 0.614 -0.002 1.780
C 3.048 0.679 -0.903
H -0.552 0.404 -1.871
C 1.187 -1.464 0.291
H -4.309 -0.273 -0.412
H 2.189 -1.492 0.712
SMILES: CC(C)(C)[C@H]1CC[C@H](OC(=O)c2ncon2)C1